**Calculated bond dissociation enthalpy by substituent (isolated molecules, 298.15 K, ±3 kJ/mol)**

| substituent | molecule | product | bond dissociation enthalpy (kJ/mol) |
| --- | --- | --- | --- |
| aminomethyl | NCc1ncccc1-c1ccccc1 | NCc1nc[c]cc1-c1ccccc1 + [H] | 471.8 |
| tert-butyl | CC(C)(C)c1ncccc1-c1ccccc1 | CC(C)(C)c1nc[c]cc1-c1ccccc1 + [H] | 473.4 |
| acetyl | CC(=O)c1ncccc1-c1ccccc1 | CC(=O)c1nc[c]cc1-c1ccccc1 + [H] | 473.8 |
| ethyl | CCc1ncccc1-c1ccccc1 | CCc1nc[c]cc1-c1ccccc1 + [H] | 473.9 |
| phenyl | c1ccc(-c2cccnc2-c2ccccc2)cc1 | [c]1cnc(-c2ccccc2)c(-c2ccccc2)c1 + [H] | 474.1 |
| vinyl | C=Cc1ncccc1-c1ccccc1 | C=Cc1nc[c]cc1-c1ccccc1 + [H] | 474.5 |
| bromo | Brc1ncccc1-c1ccccc1 | Brc1nc[c]cc1-c1ccccc1 + [H] | 476.2 |
| carboxy | O=C(O)c1ncccc1-c1ccccc1 | O=C(O)c1nc[c]cc1-c1ccccc1 + [H] | 476.4 |
| methylthio | CSc1ncccc1-c1ccccc1 | CSc1nc[c]cc1-c1ccccc1 + [H] | 476.4 |
| chloro | Clc1ncccc1-c1ccccc1 | Clc1nc[c]cc1-c1ccccc1 + [H] | 477.0 |
| acetoxy | CC(=O)Oc1ncccc1-c1ccccc1 | CC(=O)Oc1nc[c]cc1-c1ccccc1 + [H] | 477.3 |
| acetamido | CC(=O)Nc1ncccc1-c1ccccc1 | CC(=O)Nc1nc[c]cc1-c1ccccc1 + [H] | 478.5 |